## Calculated electron affinities of radicals (gas phase, 298.15 K, ±2 kJ/mol)

| radical | anion | electron affinity (kJ/mol) |
| --- | --- | --- |
| O=Cc1scnc1S(=O)(=O)[N]c1ccsc1 | O=Cc1scnc1S(=O)(=O)[N-]c1ccsc1 | 324.4 |
| [O]c1nncn1C=O | O=Cn1cnnc1[O-] | 322.6 |